Tautomers, computed (gas phase, 298.15 K, ±0.7 kcal/mol)

{"tautomer_a": "CC(=O)Nc1cnc(Cc2ccccc2)nc1", "tautomer_b": "C=C(O)NC1=CNC(=Cc2ccccc2)N=C1", "delta_h_a_to_b_kcal_per_mol": 44.3, "delta_g_a_to_b_kcal_per_mol": 44.7, "b_at_equilibrium": "<1"}
{"tautomer_a": "CC(=O)Nc1cnc(Cc2ccccc2)nc1", "tautomer_b": "CC(O)=Nc1cnc(Cc2ccccc2)nc1", "delta_h_a_to_b_kcal_per_mol": 8.9, "delta_g_a_to_b_kcal_per_mol": 9.4, "b_at_equilibrium": "<1"}
{"tautomer_a": "CC(=O)Nc1cnc(Cc2ccccc2)nc1", "tautomer_b": "CC(=O)NC1=CNC(=Cc2ccccc2)N=C1", "delta_h_a_to_b_kcal_per_mol": 19.6, "delta_g_a_to_b_kcal_per_mol": 19.6, "b_at_equilibrium": "<1"}
{"tautomer_a": "CC(=O)Nc1cnc(Cc2ccccc2)nc1", "tautomer_b": "CC(O)=NC1=CNC(=Cc2ccccc2)N=C1", "delta_h_a_to_b_kcal_per_mol": 30.3, "delta_g_a_to_b_kcal_per_mol": 30.9, "b_at_equilibrium": "<1"}
{"tautomer_a": "CC(=O)Nc1cnc(Cl)nc1", "tautomer_b": "C=C(O)Nc1cnc(Cl)nc1", "delta_h_a_to_b_kcal_per_mol": 23.9, "delta_g_a_to_b_kcal_per_mol": 24.6, "b_at_equilibrium": "<1"}
{"tautomer_a": "CC(=O)Nc1cnc(F)nc1", "tautomer_b": "C=C(O)Nc1cnc(F)nc1", "delta_h_a_to_b_kcal_per_mol": 24.0, "delta_g_a_to_b_kcal_per_mol": 24.5, "b_at_equilibrium": "<1"}